Distorted molecules: calculated positions (Å) and forces (eV/Å, ±0.009); atoms in the order of the SMILES, hydrogens last

**BrCCOc1ccccc1**

Energy above the relaxed shape: 0.466 eV

atom x y z Fx Fy Fz
Br1 -1.467 -4.464 -0.886 0.048 0.061 0.077
C2 -1.807 -2.545 -0.914 -1.691 -0.980 0.698
C3 -0.647 -1.812 -0.365 -0.772 1.015 -1.085
O4 -1.056 -0.446 -0.454 1.586 0.550 0.717
C5 -0.097 0.473 0.002 -1.563 -0.027 -1.146
C6 -0.471 1.807 -0.132 -2.038 -1.119 -0.300
C7 0.355 2.769 0.292 2.446 3.314 0.899
C8 1.658 2.493 0.808 -1.966 -1.290 -0.378
C9 1.992 1.143 0.924 1.916 2.676 0.418
C10 1.151 0.193 0.480 -0.053 -4.586 -0.045
H11 -2.081 -2.336 -1.926 0.299 0.369 -0.579
H12 -2.724 -2.383 -0.309 0.725 -0.138 -0.224
H13 0.225 -1.997 -0.955 0.708 -0.034 -0.445
H14 -0.460 -2.086 0.632 0.235 -0.373 1.392
H15 -1.482 2.031 -0.480 0.428 -0.072 -0.016
H16 0.087 3.858 0.237 -0.007 -1.278 -0.063
H17 2.287 3.266 1.162 0.491 0.580 0.167
H18 2.983 0.908 1.304 -0.264 -0.258 -0.026
H19 1.491 -0.893 0.545 -0.527 1.589 -0.058

**CP(C)/C=N/OC(=O)C[Si](C)(C)C**

Energy above the relaxed shape: 2.189 eV

atom x y z Fx Fy Fz
C1 2.160 -1.587 -3.471 3.975 -0.737 -0.694
P2 2.585 0.174 -3.332 -0.753 0.882 0.897
C3 4.364 0.156 -2.984 0.821 -2.693 -0.771
C4 2.013 0.560 -1.600 -3.733 -8.465 -1.652
N5 1.208 -0.427 -1.006 3.457 5.152 -1.501
O6 0.928 0.154 0.321 -0.122 -0.759 -2.083
C7 0.163 -0.758 0.945 0.739 2.934 3.987
O8 0.050 -1.884 0.704 -0.651 -3.812 -1.819
C9 -0.359 -0.129 2.193 -0.870 0.643 0.276
Si10 -2.180 0.378 1.860 1.909 2.677 1.442
C11 -3.142 -1.092 1.823 -2.728 -1.186 -5.041
C12 -2.227 1.352 0.309 -0.383 1.717 -2.117
C13 -2.629 1.563 3.285 -3.288 -1.483 0.933
H14 1.149 -1.717 -3.503 -2.642 -0.401 -0.138
H15 2.650 -1.984 -4.430 -0.862 0.700 1.115
H16 2.611 -2.194 -2.667 -0.383 0.334 -0.109
H17 4.715 1.099 -2.668 0.424 1.087 0.128
H18 4.709 -0.631 -2.256 -0.584 0.761 -0.453
H19 4.829 -0.157 -3.961 -0.158 0.646 0.854
H20 2.278 1.362 -1.095 1.149 3.840 2.355
H21 0.218 0.760 2.470 -0.161 -0.137 -0.147
H22 -0.380 -0.814 3.050 0.173 -0.076 -0.447
H23 -3.244 -1.636 2.666 0.079 -1.715 2.955
H24 -4.254 -0.912 1.496 1.930 -0.058 0.401
H25 -2.723 -1.807 0.997 -0.630 1.213 1.450
H26 -1.595 2.319 0.267 -0.866 -1.553 0.467
H27 -1.898 0.779 -0.592 -0.253 0.238 0.634
H28 -3.292 1.697 0.075 1.253 -0.480 0.343
H29 -2.627 0.953 4.251 0.443 0.842 -0.985
H30 -2.052 2.470 3.395 0.089 0.109 -0.032
H31 -3.810 1.819 3.253 2.629 -0.218 -0.250